# Reaction enthalpies from bond strengths, computed (gas phase, 298.15 K, bond dissociation enthalpies in kJ/mol, ±2 kJ/mol)

CS(=O)(=O)c1cc(Br)cc(C(=O)O)n1 + methane (C) → acetic acid (CC(=O)O) + CS(=O)(=O)c1cc(Br)ccn1; broken C-C in CS(=O)(=O)c1cc(Br)cc(C(=O)O)n1 423.1, C-H in methane (C) 438.0; formed C-C in acetic acid (CC(=O)O) 392.3, C-H in CS(=O)(=O)c1cc(Br)ccn1 455.5; ΔH 861.1 - 847.8 = 13.3 kJ/mol

CS(=O)(=O)C(O)(O)CC(N)=O + hydrogen ([H][H]) → CC(O)(O)S(C)(=O)=O + formamide (NC=O); broken C-C in CS(=O)(=O)C(O)(O)CC(N)=O 388.1, H-H in hydrogen ([H][H]) 435.4; formed C-H in CC(O)(O)S(C)(=O)=O 432.1, C-H in formamide (NC=O) 392.6; ΔH 823.5 - 824.7 = -1.2 kJ/mol